# Computed conformers of C#C[C@H]1CC[C@H](N)C1 (gas phase, atoms numbered as in the SMILES, hydrogens last, from a machine-learned potential, ±0.1 kcal/mol)

conformer	shape	relative energy (kcal/mol)
1	C5-C6-N7-H16 -178°	0.00
2	C5-C6-N7-H16 64°	1.14
3	C5-C6-N7-H16 63°	1.47
4	C5-C6-N7-H16 62°	1.69